Computed electron affinities of radicals (isolated molecules, 298.15 K, machine-learned potential, ±2 kJ/mol)

radical: anion | electron affinity (kJ/mol)
[C]#Cc1cnccc1SC: [C-]#Cc1cnccc1SC | 343